Conformers, calculated (gas phase, atoms numbered as in the SMILES, hydrogens last, ±0.4 kJ/mol)

**CCN1[C@@H](OCC#N)CCS[C@]1(C)N(C)CC#C/C=N\O**

conformer: shape | relative energy (kJ/mol)
1: C1-C2-N3-C4 49°; N3-C4-O5-C6 -77°; C4-O5-C6-C7 80°; S11-C12-N14-C15 48°; C12-N14-C16-C17 146°; C2 on N3 axial; O5 on C4 equatorial; C13 on C12 equatorial; N14 on C12 axial | 0.0
2: C1-C2-N3-C4 -74°; N3-C4-O5-C6 -69°; C4-O5-C6-C7 -179°; S11-C12-N14-C15 177°; C12-N14-C16-C17 76°; C2 on N3 axial; O5 on C4 equatorial; C13 on C12 equatorial; N14 on C12 axial | 10.8
3: C1-C2-N3-C4 -67°; N3-C4-O5-C6 -69°; C4-O5-C6-C7 -75°; S11-C12-N14-C15 -69°; C12-N14-C16-C17 71° | 19.1
4: C1-C2-N3-C4 -88°; N3-C4-O5-C6 -113°; C4-O5-C6-C7 -65°; S11-C12-N14-C15 73°; C12-N14-C16-C17 -150° | 19.8
5: C1-C2-N3-C4 -81°; N3-C4-O5-C6 -62°; C4-O5-C6-C7 169°; S11-C12-N14-C15 177°; C12-N14-C16-C17 -168° | 22.0

**C#Cc1cccc(CC2CC2)c1**

1: C6-C7-C8-C9 -81°; C7-C8-C9-C10 -153° | 0.0
2: C6-C7-C8-C9 97°; C7-C8-C9-C10 -155° | 0.1
3: C6-C7-C8-C9 90°; C7-C8-C9-C10 37° | 0.4